Bonds broken and formed (calculated, isolated molecules, 298.15 K, bond dissociation enthalpies in kcal/mol, from a machine-learned potential, ±0.5 kcal/mol):

CC(=O)NCC=CCNC(C)=O + ammonia (N) -> CC(=O)NCC=CCN + acetamide (CC(N)=O)
Broken: C-N in CC(=O)NCC=CCNC(C)=O 83.8, N-H in ammonia (N) 107.2
Formed: C-N in CC(=O)NCC=CCN 71.4, N-H in acetamide (CC(N)=O) 111.6
ΔH = 191.0 - 183.0 = 8.0 kcal/mol

CC(=O)OCC=CCBr + ammonia (N) -> CC(=O)OCN + C=CCBr
Broken: C-C in CC(=O)OCC=CCBr 100.7, N-H in ammonia (N) 107.2
Formed: C-N in CC(=O)OCN 90.4, C-H in C=CCBr 111.7
ΔH = 207.9 - 202.1 = 5.8 kcal/mol